Electron affinities of radicals, calculated (isolated molecules, 298.15 K, from a machine-learned potential, ±2 kJ/mol):

radical	anion	electron affinity (kJ/mol)
O=Cc1cccc(C(=O)[CH]S)c1	O=Cc1cccc(C(=O)[CH-]S)c1	221.4
O=Cc1cccc(C(=O)C[S])c1	O=Cc1cccc(C(=O)C[S-])c1	275.6
C#CC[N]C(=O)c1cccc(C(=O)O)c1	C#CC[N-]C(=O)c1cccc(C(=O)O)c1	328.0
[C]#CCNC(=O)c1cccc(C(=O)O)c1	[C-]#CCNC(=O)c1cccc(C(=O)O)c1	337.3
C#CC[N]C(=O)c1cccc(C#N)c1	C#CC[N-]C(=O)c1cccc(C#N)c1	347.3
[C]#CCNC(=O)c1cccc(C#N)c1	[C-]#CCNC(=O)c1cccc(C#N)c1	349.2
C#CCNC(=O)c1cccc(C([O])=O)c1	C#CCNC(=O)c1cccc(C(=O)[O-])c1	377.1